**Enthalpies of isomers of C12H14O (calculated, isolated molecules, 298.15 K, from a machine-learned potential, ±0.2 kcal/mol)**

isomer	relative enthalpy (kcal/mol)
C=C/C=C(/C(=O)C#CC)C1CCC1	0.0
C=C/C=C(\C(=O)C#CC)C1CCC1	1.8